# Conformers (computed, isolated molecules, atoms numbered as in the SMILES, hydrogens last, from a machine-learned potential, ±0.4 kJ/mol)

## O=C(N[C@H]1CCCCNC1)OB(O)N(c1nnon1)c1nncs1

conformer: shape | energy above the lowest (kJ/mol)
1: O1-C2-N3-C4 4°; C2-N3-C4-C5 80°; O1-C2-O11-B12 2°; C2-O11-B12-O13 0°; O11-B12-O13-H38 -1°; hydrogen bond O13-H···O1 1.82 Å | 0.0
2: O1-C2-N3-C4 -3°; C2-N3-C4-C5 -66°; O1-C2-O11-B12 2°; C2-O11-B12-O13 -1°; O11-B12-O13-H38 0°; hydrogen bond O13-H···O1 1.82 Å | 6.6
3: O1-C2-N3-C4 -175°; C2-N3-C4-C5 163°; O1-C2-O11-B12 13°; C2-O11-B12-O13 -5°; O11-B12-O13-H38 -2°; hydrogen bond O13-H···O1 1.86 Å | 21.5
4: O1-C2-N3-C4 7°; C2-N3-C4-C5 116°; O1-C2-O11-B12 -30°; C2-O11-B12-O13 158°; O11-B12-O13-H38 -8° | 25.2
5: O1-C2-N3-C4 -167°; C2-N3-C4-C5 134°; O1-C2-O11-B12 34°; C2-O11-B12-O13 -152°; O11-B12-O13-H38 9° | 32.7

## c1ccc2[nH]c(NCc3cnn[nH]3)nc2c1

1: N5-C6-N7-C8 178°; C6-N7-C8-C9 -72°; N7-C8-C9-C10 -110°; hydrogen bond N13-H···N14 2.14 Å | 0.0
2: N5-C6-N7-C8 -165°; C6-N7-C8-C9 -82°; N7-C8-C9-C10 -116°; hydrogen bond N13-H···N14 2.09 Å | 4.5
3: N5-C6-N7-C8 -88°; C6-N7-C8-C9 -80°; N7-C8-C9-C10 -145°; hydrogen bond N13-H···N14 2.04 Å | 17.2
4: N5-C6-N7-C8 -37°; C6-N7-C8-C9 79°; N7-C8-C9-C10 -143° | 18.6

## C(=N/[C@H]1C[C@H]2CCCCCC[C@H]2O1)/c1ncc2ccncc2n1

1: C1-N2-C3-C4 -134°; N2-C1-C14-N15 -68° | 0.0
2: C1-N2-C3-C4 92°; N2-C1-C14-N15 163° | 0.9
3: C1-N2-C3-C4 -147°; N2-C1-C14-N15 -57° | 3.8